Calculated acidities (gas phase, 298.15 K, ±0.02 eV):

**CC(=O)CN=CCN**

{"ion_formed": "CC(=O)[CH-]N=CCN", "atom": "C", "deprotonation_enthalpy_ev": 15.238}
{"ion_formed": "[CH2-]C(=O)CN=CCN", "atom": "C", "deprotonation_enthalpy_ev": 15.647}
{"ion_formed": "CC(=O)CN=CC[NH-]", "atom": "N", "deprotonation_enthalpy_ev": 16.544}

**CC(=O)CN=CN(C)C**

{"ion_formed": "CC(=O)[CH-]N=CN(C)C", "atom": "C", "deprotonation_enthalpy_ev": 15.623}
{"ion_formed": "[CH2-]C(=O)CN=CN(C)C", "atom": "C", "deprotonation_enthalpy_ev": 15.866}